**Computed isomers (gas phase, 298.15 K)**

**C10H9BFNO4 (±1.1 kJ/mol)**

| isomer | ΔH relative to the lowest isomer listed (kJ/mol) |
| --- | --- |
| O=C1NC(=O)[C@H](c2ccc(F)cc2)[C@@H]1B(O)O | 6 |
| O=C1NC(=O)[C@H](c2ccc(F)cc2)[C@H]1B(O)O | 0 |

**C8H20N2OSi (±2 kJ/mol)**

| isomer | ΔH relative to the lowest isomer listed (kJ/mol) |
| --- | --- |
| C[Si](C)(C)[C@H]1NCCC[C@H]1NO | 354 |
| C[C@]1([Si](C)(C)C)NCC[C@@H](N)O1 | 208 |
| CC(C)(C)NC(=O)N[Si](C)(C)C | 0 |

**C13H18N4O2 (±3 kJ/mol)**

| isomer | ΔH relative to the lowest isomer listed (kJ/mol) |
| --- | --- |
| O/N=C\c1ncc(CC[C@H]2CC[C@H]3NCO[C@@H]23)cn1 | 83 |
| C[C@]1(CC(=O)c2ccnc(/C=N\O)n2)CCC[C@H]1N | 41 |
| O=C(N[C@H]1CCc2nnncc2O1)C1CCCCC1 | 0 |

**C13H17NO2 (±1.1 kJ/mol)**

| isomer | ΔH relative to the lowest isomer listed (kJ/mol) |
| --- | --- |
| COC(=O)[C@H]1CCC[C@H](c2ccccc2)N1 | 0 |
| COC(=O)[C@H]1CCC[C@@H](c2ccccc2)N1 | 0 |